Conformers (computed, gas phase, atoms numbered as in the SMILES, hydrogens last, from a machine-learned potential, ±0.1 kcal/mol):

**C=C/C=C/S[C@H](C=C)C1CCC1**

| conformer | shape | relative energy (kcal/mol) |
| --- | --- | --- |
| 1 | C1-C2-C3-C4 179°; C3-C4-S5-C6 -152°; C4-S5-C6-C7 -62°; S5-C6-C7-C8 116°; S5-C6-C9-C10 -172° | 0.00 |
| 2 | C1-C2-C3-C4 -179°; C3-C4-S5-C6 148°; C4-S5-C6-C7 65°; S5-C6-C7-C8 -117°; S5-C6-C9-C10 -165° | 0.22 |
| 3 | C1-C2-C3-C4 180°; C3-C4-S5-C6 -150°; C4-S5-C6-C7 -65°; S5-C6-C7-C8 114°; S5-C6-C9-C10 -72° | 0.91 |
| 4 | C1-C2-C3-C4 179°; C3-C4-S5-C6 -152°; C4-S5-C6-C7 -63°; S5-C6-C7-C8 116°; S5-C6-C9-C10 66° | 1.09 |
| 5 | C1-C2-C3-C4 -180°; C3-C4-S5-C6 148°; C4-S5-C6-C7 63°; S5-C6-C7-C8 -116°; S5-C6-C9-C10 -165° | 1.24 |

**C=C/C=C\S[C@H](C=C)C1CCC1**

| conformer | shape | relative energy (kcal/mol) |
| --- | --- | --- |
| 1 | C1-C2-C3-C4 -176°; C3-C4-S5-C6 -161°; C4-S5-C6-C7 -63°; S5-C6-C7-C8 118°; S5-C6-C9-C10 -172° | 0.00 |
| 2 | C1-C2-C3-C4 -178°; C3-C4-S5-C6 -176°; C4-S5-C6-C7 -64°; S5-C6-C7-C8 119°; S5-C6-C9-C10 66° | 1.23 |
| 3 | C1-C2-C3-C4 -177°; C3-C4-S5-C6 -151°; C4-S5-C6-C7 -152°; S5-C6-C7-C8 -114°; S5-C6-C9-C10 -66° | 1.71 |
| 4 | C1-C2-C3-C4 177°; C3-C4-S5-C6 162°; C4-S5-C6-C7 52°; S5-C6-C7-C8 -121°; S5-C6-C9-C10 50° | 1.80 |
| 5 | C1-C2-C3-C4 -180°; C3-C4-S5-C6 -176°; C4-S5-C6-C7 -67°; S5-C6-C7-C8 -11°; S5-C6-C9-C10 66° | 2.66 |

**CC(C)(C)CC(=O)NC(=O)c1nnnc(C(=O)O)c1[N+](=O)[O-]**

| conformer | shape | relative energy (kcal/mol) |
| --- | --- | --- |
| 1 | C1-C2-C5-C6 -56°; C2-C5-C6-O7 -82°; C5-C6-N8-C9 6°; C6-N8-C9-O10 1°; N8-C9-C11-N12 -12° | 0.00 |
| 2 | C1-C2-C5-C6 -177°; C2-C5-C6-O7 -83°; C5-C6-N8-C9 7°; C6-N8-C9-O10 2°; N8-C9-C11-N12 -17° | 0.76 |
| 3 | C1-C2-C5-C6 55°; C2-C5-C6-O7 82°; C5-C6-N8-C9 -6°; C6-N8-C9-O10 -1°; N8-C9-C11-N12 15° | 0.76 |
| 4 | C1-C2-C5-C6 -178°; C2-C5-C6-O7 -82°; C5-C6-N8-C9 -173°; C6-N8-C9-O10 169°; N8-C9-C11-N12 -86° | 1.05 |
| 5 | C1-C2-C5-C6 -176°; C2-C5-C6-O7 -81°; C5-C6-N8-C9 -172°; C6-N8-C9-O10 -172°; N8-C9-C11-N12 75° | 1.21 |

**Cc1n[nH]nc1[C@](C)(CF)CS(N)(=O)=O**

| conformer | shape | relative energy (kcal/mol) |
| --- | --- | --- |
| 1 | N5-C6-C7-C8 163°; C6-C7-C9-F10 180°; C6-C7-C11-S12 -75°; C7-C11-S12-N13 168°; C11-S12-N13-H27 120° | 0.00 |
| 2 | N5-C6-C7-C8 -43°; C6-C7-C9-F10 176°; C6-C7-C11-S12 50°; C7-C11-S12-N13 -75°; C11-S12-N13-H27 -125° | 0.26 |
| 3 | N5-C6-C7-C8 -40°; C6-C7-C9-F10 177°; C6-C7-C11-S12 51°; C7-C11-S12-N13 172°; C11-S12-N13-H27 122° | 0.68 |
| 4 | N5-C6-C7-C8 134°; C6-C7-C9-F10 178°; C6-C7-C11-S12 36°; C7-C11-S12-N13 52°; C11-S12-N13-H27 -101° | 0.89 |
| 5 | N5-C6-C7-C8 12°; C6-C7-C9-F10 -178°; C6-C7-C11-S12 -61°; C7-C11-S12-N13 180°; C11-S12-N13-H27 113° | 1.18 |

**COC(=O)C(=S)CP(C)C**

| conformer | shape | relative energy (kcal/mol) |
| --- | --- | --- |
| 1 | C1-O2-C3-O4 -1°; O2-C3-C5-S6 -31°; C3-C5-C7-P8 -86°; C5-C7-P8-C9 -56° | 0.00 |
| 2 | C1-O2-C3-O4 0°; O2-C3-C5-S6 41°; C3-C5-C7-P8 75°; C5-C7-P8-C9 -179° | 1.05 |
| 3 | C1-O2-C3-O4 1°; O2-C3-C5-S6 144°; C3-C5-C7-P8 -82°; C5-C7-P8-C9 52° | 1.35 |
| 4 | C1-O2-C3-O4 -1°; O2-C3-C5-S6 135°; C3-C5-C7-P8 -62°; C5-C7-P8-C9 -70° | 2.20 |

**N#C[C@](N)(CC(N)=O)C(=O)O**

| conformer | shape | relative energy (kcal/mol) |
| --- | --- | --- |
| 1 | C2-C3-N4-H12 -28°; C2-C3-C5-C6 -180°; C3-C5-C6-N7 111°; C5-C6-N7-H16 -172°; C2-C3-C9-O10 79°; hydrogen bond N4-H···O8 2.06 Å; hydrogen bond O11-H···N4 1.89 Å | 0.00 |
| 2 | C2-C3-N4-H12 -87°; C2-C3-C5-C6 60°; C3-C5-C6-N7 -117°; C5-C6-N7-H16 11°; C2-C3-C9-O10 43°; hydrogen bond N4-H···O8 2.03 Å; hydrogen bond O11-H···N4 1.90 Å | 0.58 |
| 3 | C2-C3-N4-H12 -29°; C2-C3-C5-C6 -41°; C3-C5-C6-N7 133°; C5-C6-N7-H16 -179°; C2-C3-C9-O10 -105°; hydrogen bond N4-H···O10 2.08 Å; hydrogen bond O11-H···O8 1.60 Å | 1.29 |
| 4 | C2-C3-N4-H12 59°; C2-C3-C5-C6 -174°; C3-C5-C6-N7 -179°; C5-C6-N7-H16 -180°; C2-C3-C9-O10 -97°; hydrogen bond N4-H···O8 2.26 Å | 1.51 |
| 5 | C2-C3-N4-H12 74°; C2-C3-C5-C6 -167°; C3-C5-C6-N7 -30°; C5-C6-N7-H16 -11°; C2-C3-C9-O10 -102°; hydrogen bond N7-H···N4 2.10 Å | 1.98 |

18
N#C[C@](N)(CC(N)=O)C(=O)O conformer 1, 0.00 kcal/mol
N 1.6018 -2.5240 -1.6513
C 0.9542 -1.6852 -1.1894
C 0.1460 -0.5904 -0.6349
N -0.5706 0.0707 -1.7260
C 1.0632 0.3309 0.1929
C 0.2450 1.4630 0.7823
N 0.0857 1.4404 2.1220
O -0.2347 2.3278 0.0638
C -0.8957 -1.2354 0.3297
O -0.6036 -1.5748 1.4431
O -2.1013 -1.3521 -0.1970
H -0.0697 -0.0181 -2.5987
H -0.6628 1.0600 -1.5044
H 1.8122 0.7623 -0.4680
H 1.5540 -0.2611 0.9604
H -0.5503 2.1087 2.5213
H 0.2677 0.5924 2.6285
H -2.0412 -0.9153 -1.0741

18
N#C[C@](N)(CC(N)=O)C(=O)O conformer 2, 0.58 kcal/mol
N -1.5992 -2.1427 0.6284
C -1.1599 -1.0746 0.5714
C -0.6007 0.2807 0.4100
N -1.2888 1.0632 -0.6090
C 0.8996 0.1673 0.0709
C 1.1099 -0.6140 -1.2112
N 1.8030 -1.7658 -1.0943
O 0.6760 -0.2037 -2.2760
C -0.6693 1.0166 1.7734
O -0.3757 0.4830 2.8033
O -1.0128 2.2937 1.6573
H -0.8741 0.8721 -1.5178
H -2.2695 0.8171 -0.6506
H 1.2831 1.1758 -0.0832
H 1.4093 -0.2801 0.9212
H 2.0040 -2.1594 -0.1949
H 1.8702 -2.3558 -1.9047
H -1.2052 2.4266 0.7058

18
N#C[C@](N)(CC(N)=O)C(=O)O conformer 3, 1.29 kcal/mol
N 1.7633 -1.8859 0.8192
C 1.2791 -1.0652 0.1626
C 0.7012 0.0530 -0.6173
N 1.7078 1.0227 -1.0055
C -0.3422 0.7904 0.2565
C -1.2376 -0.1001 1.0884
N -1.3999 0.2531 2.3724
O -1.8059 -1.0803 0.6154
C 0.1083 -0.5365 -1.9369
O 0.6937 -0.3753 -2.9733
O -1.0210 -1.2022 -1.8469
H 2.4630 1.0528 -0.3355
H 2.0744 0.7557 -1.9122
H -0.9665 1.3946 -0.4024
H 0.2128 1.4768 0.8931
H -1.9784 -0.3238 2.9567
H -0.8856 1.0087 2.7808
H -1.3666 -1.2386 -0.9151

18
N#C[C@](N)(CC(N)=O)C(=O)O conformer 4, 1.51 kcal/mol
N -1.1652 -3.2157 0.0067
C -0.6825 -2.1871 0.2184
C -0.0681 -0.8682 0.4649
N -0.1407 -0.5787 1.8830
C -0.8727 0.1683 -0.3265
C -0.2252 1.5354 -0.2465
N -0.8870 2.5210 -0.8923
O 0.8173 1.7244 0.3548
C 1.3879 -0.9706 -0.0416
O 2.3228 -1.1985 0.6686
O 1.4644 -0.8331 -1.3754
H 0.3417 -1.3057 2.3969
H 0.3816 0.2769 2.0374
H -0.9533 -0.1320 -1.3702
H -1.8747 0.2078 0.1001
H -0.5035 3.4479 -0.8756
H -1.7378 2.3478 -1.3907
H 2.3947 -0.9398 -1.6120